Conformers, calculated (gas phase, atoms numbered as in the SMILES, hydrogens last, ±0.4 kJ/mol)

C=C[C@H](S)OC(=O)CS(C)(=O)=O

| conformer | shape | relative energy (kJ/mol) |
| --- | --- | --- |
| 1 | C1-C2-C3-S4 118°; C2-C3-S4-H17 161°; C2-C3-O5-C6 -163°; C3-O5-C6-O7 -1°; O5-C6-C8-S9 -107° | 0.00 |
| 2 | C1-C2-C3-S4 119°; C2-C3-S4-H17 -47°; C2-C3-O5-C6 -93°; C3-O5-C6-O7 0°; O5-C6-C8-S9 -105° | 0.41 |
| 3 | C1-C2-C3-S4 117°; C2-C3-S4-H17 -47°; C2-C3-O5-C6 -163°; C3-O5-C6-O7 6°; O5-C6-C8-S9 95° | 2.22 |
| 4 | C1-C2-C3-S4 -115°; C2-C3-S4-H17 173°; C2-C3-O5-C6 -163°; C3-O5-C6-O7 1°; O5-C6-C8-S9 114° | 4.61 |
| 5 | C1-C2-C3-S4 -120°; C2-C3-S4-H17 -48°; C2-C3-O5-C6 -83°; C3-O5-C6-O7 -6°; O5-C6-C8-S9 -102° | 6.28 |

C=C[C@H]([SiH3])OC(=O)CC#CC

| conformer | shape | relative energy (kJ/mol) |
| --- | --- | --- |
| 1 | C1-C2-C3-Si4 117°; C2-C3-O5-C6 -132°; C3-O5-C6-O7 -2°; O5-C6-C8-C9 -46° | 0.00 |
| 2 | C1-C2-C3-Si4 116°; C2-C3-O5-C6 -140°; C3-O5-C6-O7 -3°; O5-C6-C8-C9 -55° | 0.26 |
| 3 | C1-C2-C3-Si4 110°; C2-C3-O5-C6 -151°; C3-O5-C6-O7 0°; O5-C6-C8-C9 36° | 0.92 |
| 4 | C1-C2-C3-Si4 113°; C2-C3-O5-C6 -144°; C3-O5-C6-O7 0°; O5-C6-C8-C9 -172° | 1.51 |
| 5 | C1-C2-C3-Si4 -104°; C2-C3-O5-C6 -158°; C3-O5-C6-O7 3°; O5-C6-C8-C9 63° | 1.80 |